Bond dissociation enthalpies of CCc1nnon1, calculated (gas phase, 298.15 K, ±1.8 kJ/mol):

bond,radicals formed,bond dissociation enthalpy (kJ/mol)
C-C,[CH3] + [CH2]c1nnon1,342.3
C-C,[CH2]C + [c]1nnon1,488.3
C-H,[CH2]Cc1nnon1 + [H],429.6
C-H,C[CH]c1nnon1 + [H],377.8